**Computed electron affinities of radicals (gas phase, 298.15 K, from a machine-learned potential, ±0.02 eV)**

radical	anion	electron affinity (eV)
[CH2]C(=O)CC=CCNC(C)=O	[CH2-]C(=O)CC=CCNC(C)=O	2.724
CC(=O)[CH]C=CCNC(C)=O	CC(=O)[CH-]C=CCNC(C)=O	2.260
CC(=O)CC=CC[N]C(C)=O	CC(=O)CC=CC[N-]C(C)=O	3.017
[CH2]C(=O)NCC=CCC(C)=O	[CH2-]C(=O)NCC=CCC(C)=O	1.965